# Tautomeric equilibria, calculated (gas phase, 298.15 K, ±0.4 to 0.9 kcal/mol)

tautomer A: tautomer B | ΔH (A to B) (kcal/mol) | ΔG (A to B) (kcal/mol) | B at equilibrium (%)
- O=C(O)C(O)=C(O)OCCO: O=C(O)C(O)C(=O)OCCO | -14.1 | -14.4 | >99
- O=C(OCCO)C(=O)C(O)O: O=C(O)C(O)C(=O)OCCO | -19.5 | -18.6 | >99
- O=C(O)C(=O)C(O)OCCO: O=C(O)C(O)C(=O)OCCO | -18.0 | -17.9 | >99
- O=C(OCCO)C(O)=C(O)O: O=C(O)C(O)C(=O)OCCO | -12.7 | -11.8 | >99
- COC(=O)CNC(O)=CO[N+](=O)[O-]: COC(=O)CNC(=O)CO[N+](=O)[O-] | -22.3 | -22.9 | >99
- COC(O)=CNC(O)=CO[N+](=O)[O-]: COC(=O)CNC(=O)CO[N+](=O)[O-] | -49.2 | -48.8 | >99
- COC(=O)CN=C(O)CO[N+](=O)[O-]: COC(=O)CNC(=O)CO[N+](=O)[O-] | -12.7 | -14.3 | >99
- COC(O)=CNC(=O)CO[N+](=O)[O-]: COC(=O)CNC(=O)CO[N+](=O)[O-] | -22.1 | -23.3 | >99
- CCN1CCC(C#N)C=C1O: CCN1CCC(C#N)CC1=O | -22.2 | -22.3 | >99
- O=C(O)NC(O)=Nc1ccco1: O=C(O)NC(=O)Nc1ccco1 | -11.1 | -11.6 | >99
- O=C(O)NC(=O)N=C1CC=CO1: O=C(O)NC(=O)Nc1ccco1 | -7.6 | -8.2 | >99
- O=C(O)N=C(O)Nc1ccco1: O=C(O)NC(=O)Nc1ccco1 | -11.3 | -11.7 | >99
- O=C(N=C(O)O)N=C1CC=CO1: O=C(O)NC(=O)Nc1ccco1 | -24.2 | -24.6 | >99
- CC(C)=C1N=CC=C(CN)N1: CC(C)c1nccc(CN)n1 | -21.1 | -20.4 | >99
- CC(C)=C1N=C(CN)C=CN1: CC(C)c1nccc(CN)n1 | -21.4 | -20.1 | >99
- OC(=CC(F)F)COc1ccccc1: O=C(COc1ccccc1)CC(F)F | -9.3 | -9.4 | >99
- OC(=COc1ccccc1)CC(F)F: O=C(COc1ccccc1)CC(F)F | -6.2 | -6.0 | >99
- O=[N+]([O-])c1ccc(CC=S)cc1: O=[N+]([O-])c1ccc(C=CS)cc1 | -4.2 | -4.5 | >99
- CC1=NNC(=C(C)C)N1: Cc1nc(C(C)C)n[nH]1 | -27.9 | -27.0 | >99
- CC1=NC(=C(C)C)NN1: Cc1nc(C(C)C)n[nH]1 | -31.3 | -31.2 | >99
- C=C1N=C(C(C)C)NN1: Cc1nc(C(C)C)n[nH]1 | -34.6 | -35.4 | >99
- OCCCNC(O)=CCc1ccccc1: O=C(CCc1ccccc1)NCCCO | -28.5 | -28.0 | >99
- OCCCN=C(O)CCc1ccccc1: O=C(CCc1ccccc1)NCCCO | -15.0 | -14.9 | >99
- CC=C1C=NC(OC)=CN1: CCc1cnc(OC)cn1 | -27.9 | -26.8 | >99
- c1cc2nnoc2c(CCc2c[nH]c3nnnc-3c2)n1: c1cc2nnoc2c(CCc2cnc3n[nH]nc3c2)n1 | -12.9 | -12.7 | >99
- C1=Cc2nnoc2C(=CCc2cnc3n[nH]nc3c2)N1: c1cc2nnoc2c(CCc2cnc3n[nH]nc3c2)n1 | -15.6 | -15.0 | >99
- C1=Cc2nnoc2C(=CCc2cnc3nn[nH]c3c2)N1: c1cc2nnoc2c(CCc2cnc3n[nH]nc3c2)n1 | -16.1 | -15.4 | >99
- C1=Cc2nnoc2C(=CCc2c[nH]c3nnnc-3c2)N1: c1cc2nnoc2c(CCc2cnc3n[nH]nc3c2)n1 | -28.1 | -27.4 | >99
- CS(=O)(=O)c1cc(-c2ccccc2)[nH]n1: CS(=O)(=O)c1cc(-c2ccccc2)n[nH]1 | -0.6 | -0.5 | 71